Calculated bond dissociation enthalpies of CC(=O)C=C(O)CF (isolated molecules, 298.15 K, some bonds left out, from a machine-learned potential, ±1.9 kJ/mol):

bond: radicals formed, bond dissociation enthalpy (kJ/mol)
- C-H: CC(=O)C=C(O)[CH]F + hydrogen atom ([H]), 372
- C-C: methyl radical ([CH3]) + O=[C]C=C(O)CF, 375
- O-H: CC(=O)C=C([O])CF + hydrogen atom ([H]), 400
- C-H: [CH2]C(=O)C=C(O)CF + hydrogen atom ([H]), 402
- C-F: [CH2]C(O)=CC(C)=O + fluorine atom ([F]), 414
- C-C: acetyl radical (C[C]=O) + [CH]=C(O)CF, 457
- C-H: CC(=O)[C]=C(O)CF + hydrogen atom ([H]), 492
- C-O: CC(=O)C=[C]CF + hydroxyl radical ([OH]), 505